# Geometry and vibrations of N[C@@H]1CC[C@@H](S)CC1, C6H13NS, computed (gas phase, Å, at the energy minimum)

Frequencies (harmonic, cm-1): 97, 186, 219, 246, 250, 270, 320, 340, 407, 452, 481, 558, 726, 799, 813, 868, 908, 908, 932, 965, 999, 1044, 1062, 1086, 1125, 1139, 1156, 1216, 1254, 1280, 1283, 1303, 1323, 1345, 1346, 1373, 1383, 1416, 1428, 1486, 1490, 1496, 1506, 1656, 2693, 2940, 3019, 3020, 3025, 3028, 3040, 3071, 3075, 3093, 3097, 3492, 3578
Zero-point energy: 491.2 kJ/mol
Entropy at 298.15 K (vibrations below 60 cm^-1 counted as 60): 376.8 J/(mol K)
Rotational constants (GHz): 4.251, 0.914, 0.793

21
N[C@@H]1CC[C@@H](S)CC1 C6H13NS
C -0.426 -0.076 1.239
C 0.889 0.610 0.903
H 0.091 -1.953 0.373
C -0.692 -1.200 0.249
H 1.418 -0.701 -1.486
C -0.706 -0.685 -1.187
H -1.530 0.023 -1.319
H -0.380 1.463 -3.130
N -0.356 -0.626 2.590
C 0.890 1.142 -0.527
H 1.695 -0.117 1.036
H 0.121 1.913 -0.636
H -1.643 -1.685 0.482
S 0.643 0.608 -3.244
H -0.194 0.113 3.263
C 0.601 0.025 -1.524
H 1.844 1.611 -0.765
H -1.237 -1.059 2.839
H -1.231 0.667 1.129
H -0.873 -1.501 -1.890
H 1.075 1.426 1.605